Computed isomers (gas phase, 298.15 K)

**C7H14ClNS (±0.02 eV)**

{"isomer": "CN(C)C1(Cl)CCSCC1", "enthalpy_above_the_lowest_of_these_ev": 0.134}
{"isomer": "CN(C)[C@H]1CC[C@@H](Cl)SC1", "enthalpy_above_the_lowest_of_these_ev": 0.450}
{"isomer": "NC[C@]1(Cl)CCCSCC1", "enthalpy_above_the_lowest_of_these_ev": 0.000}

**C14H11BN4O5 (±0.04 eV)**

{"isomer": "COc1ccc(OC(=O)c2nc(B(O)O)c3ccnnc3n2)cc1", "enthalpy_above_the_lowest_of_these_ev": 0.309}
{"isomer": "O=C(Oc1nnc(/C=N\\O)[nH]1)c1ccc2cccc(B(O)O)c2c1", "enthalpy_above_the_lowest_of_these_ev": 0.000}

**C7H10BNO3 (±0.01 eV)**

{"isomer": "NC(=O)/C=C/C=C\\C=C/B(O)O", "enthalpy_above_the_lowest_of_these_ev": 0.140}
{"isomer": "NC(=O)/C=C/C=C/C=C/B(O)O", "enthalpy_above_the_lowest_of_these_ev": 0.000}
{"isomer": "NC(=O)/C=C/C=C\\C=C\\B(O)O", "enthalpy_above_the_lowest_of_these_ev": 0.081}

**C16H18N2O2 (±0.013 eV)**

{"isomer": "C[C@H]1CCO[C@H](C(=O)Nc2ccc3cnccc3c2)C1", "enthalpy_above_the_lowest_of_these_ev": 0.075}
{"isomer": "C[C@H]1CCO[C@@H](C(=O)Nc2ccc3cnccc3c2)C1", "enthalpy_above_the_lowest_of_these_ev": 0.000}